Enthalpies of isomers (computed, isolated molecules, 298.15 K)

**C9H8BrClO (±2 kJ/mol)**

{"isomer": "O=C[C@H](Br)Cc1ccc(Cl)cc1", "enthalpy_above_the_lowest_of_these_kj_per_mol": 0}
{"isomer": "O/C(=C\\Br)Cc1ccc(Cl)cc1", "enthalpy_above_the_lowest_of_these_kj_per_mol": 14}

**C10H19N (±0.9 kJ/mol)**

{"isomer": "CC(C)(C)N1CC[C@H]2CC[C@H]21", "enthalpy_above_the_lowest_of_these_kj_per_mol": 0}
{"isomer": "CC(C)(C)N1CC[C@H]2CC[C@@H]21", "enthalpy_above_the_lowest_of_these_kj_per_mol": 87}

**C9H19OP (±0.9 kJ/mol)**

{"isomer": "CP(C)[C@H]1CC[C@@H](CCO)C1", "enthalpy_above_the_lowest_of_these_kj_per_mol": 0}
{"isomer": "CP(C)[C@H]1CC[C@H](CCO)C1", "enthalpy_above_the_lowest_of_these_kj_per_mol": 1}